## Computed conformers (isolated molecules, atoms numbered as in the SMILES, hydrogens last, machine-learned potential, ±0.004 eV)

### O=[N+]([O-])[C@H]1CCCSCC1

conformer: shape | energy above the lowest (eV)
1: O1-N2-C4-C5 122° | 0.000
2: O1-N2-C4-C5 104° | 0.043
3: O1-N2-C4-C5 -90° | 0.081
4: O1-N2-C4-C5 -87° | 0.084
5: O1-N2-C4-C5 -165° | 0.103

### C=C(C)C/C(O)=C/Br

1: C1-C2-C4-C5 121°; C2-C4-C5-O6 -61°; C4-C5-O6-H16 -180° | 0.000
2: C1-C2-C4-C5 -106°; C2-C4-C5-O6 -162°; C4-C5-O6-H16 -178° | 0.004
3: C1-C2-C4-C5 -8°; C2-C4-C5-O6 -73°; C4-C5-O6-H16 -180° | 0.026
4: C1-C2-C4-C5 -116°; C2-C4-C5-O6 -77°; C4-C5-O6-H16 179° | 0.031
5: C1-C2-C4-C5 109°; C2-C4-C5-O6 -52°; C4-C5-O6-H16 12° | 0.091

### C=C(C)C/C(O)=C\Br

1: C1-C2-C4-C5 107°; C2-C4-C5-O6 -53°; C4-C5-O6-H16 18° | 0.000
2: C1-C2-C4-C5 111°; C2-C4-C5-O6 -75°; C4-C5-O6-H16 177° | 0.060
3: C1-C2-C4-C5 18°; C2-C4-C5-O6 60°; C4-C5-O6-H16 -28° | 0.066
4: C1-C2-C4-C5 -117°; C2-C4-C5-O6 -90°; C4-C5-O6-H16 178° | 0.079

### C#Cc1cccc(NC(=O)CBr)c1

1: C6-C7-N8-C9 1°; C7-N8-C9-O10 0°; N8-C9-C11-Br12 -1° | 0.000
2: C6-C7-N8-C9 -179°; C7-N8-C9-O10 0°; N8-C9-C11-Br12 0° | 0.011
3: C6-C7-N8-C9 53°; C7-N8-C9-O10 175°; N8-C9-C11-Br12 -100° | 0.211
4: C6-C7-N8-C9 -130°; C7-N8-C9-O10 174°; N8-C9-C11-Br12 -99° | 0.215

### CC[C@H]1[C@H]2SCC[C@H]2CC[C@@H]1OC(F)(F)F

1: C1-C2-C3-C4 56°; C10-C11-O12-C13 104°; C11-O12-C13-F14 63°; C2 on C3 equatorial; S5 on C4 axial; C7 on C8 equatorial; O12 on C11 equatorial | 0.000
2: C1-C2-C3-C4 148°; C10-C11-O12-C13 105°; C11-O12-C13-F14 -57°; C2 on C3 equatorial; S5 on C4 axial; C7 on C8 equatorial; O12 on C11 equatorial | 0.081
3: C1-C2-C3-C4 56°; C10-C11-O12-C13 -44°; C11-O12-C13-F14 -166°; C2 on C3 equatorial; S5 on C4 axial; C7 on C8 equatorial; O12 on C11 equatorial | 0.132
4: C1-C2-C3-C4 155°; C10-C11-O12-C13 -44°; C11-O12-C13-F14 -45°; C2 on C3 equatorial; S5 on C4 axial; C7 on C8 equatorial; O12 on C11 equatorial | 0.204
5: C1-C2-C3-C4 -82°; C10-C11-O12-C13 -44°; C11-O12-C13-F14 -167°; C2 on C3 equatorial; S5 on C4 axial; C7 on C8 equatorial; O12 on C11 equatorial | 0.223

### CC[C@H]1[C@H]2SCC[C@@H]2CC[C@@H]1OC(F)(F)F

1: C1-C2-C3-C4 167°; C10-C11-O12-C13 118°; C11-O12-C13-F14 180°; C2 on C3 axial; S5 on C4 equatorial; C7 on C8 equatorial; O12 on C11 axial | 0.000
2: C1-C2-C3-C4 103°; C10-C11-O12-C13 109°; C11-O12-C13-F14 62°; C2 on C3 axial; S5 on C4 equatorial; C7 on C8 equatorial; O12 on C11 axial | 0.036
3: C1-C2-C3-C4 174°; C10-C11-O12-C13 66°; C11-O12-C13-F14 -80°; C2 on C3 axial; S5 on C4 equatorial; C7 on C8 equatorial; O12 on C11 axial | 0.041
4: C1-C2-C3-C4 170°; C10-C11-O12-C13 170°; C11-O12-C13-F14 -159°; C2 on C3 axial; S5 on C4 equatorial; C7 on C8 equatorial; O12 on C11 axial | 0.048